Computed conformers (isolated molecules, atoms numbered as in the SMILES, hydrogens last, machine-learned potential, ±0.4 kJ/mol)

**CC(=O)OCOC(=O)OC[S@](C)=O**

| conformer | shape | ΔE (kJ/mol) |
| --- | --- | --- |
| 1 | C1-C2-O4-C5 175°; C2-O4-C5-O6 -70°; O4-C5-O6-C7 -79°; C5-O6-C7-O8 -15°; O6-C7-O9-C10 -20° | 0.00 |
| 2 | C1-C2-O4-C5 -172°; C2-O4-C5-O6 158°; O4-C5-O6-C7 -70°; C5-O6-C7-O8 173°; O6-C7-O9-C10 173° | 2.09 |
| 3 | C1-C2-O4-C5 178°; C2-O4-C5-O6 -81°; O4-C5-O6-C7 174°; C5-O6-C7-O8 1°; O6-C7-O9-C10 -168° | 3.06 |
| 4 | C1-C2-O4-C5 -177°; C2-O4-C5-O6 83°; O4-C5-O6-C7 -177°; C5-O6-C7-O8 -2°; O6-C7-O9-C10 -179° | 6.92 |
| 5 | C1-C2-O4-C5 177°; C2-O4-C5-O6 -85°; O4-C5-O6-C7 -82°; C5-O6-C7-O8 -4°; O6-C7-O9-C10 178° | 7.43 |

**C=CCC/C(=N\CC(F)F)OC**

| conformer | shape | ΔE (kJ/mol) |
| --- | --- | --- |
| 1 | C1-C2-C3-C4 -117°; C2-C3-C4-C5 -177°; C3-C4-C5-N6 -88°; C5-N6-C7-C8 123°; N6-C7-C8-F9 173° | 0.00 |
| 2 | C1-C2-C3-C4 1°; C2-C3-C4-C5 -179°; C3-C4-C5-N6 -89°; C5-N6-C7-C8 122°; N6-C7-C8-F9 -69° | 0.94 |
| 3 | C1-C2-C3-C4 116°; C2-C3-C4-C5 63°; C3-C4-C5-N6 -104°; C5-N6-C7-C8 -102°; N6-C7-C8-F9 -172° | 0.96 |
| 4 | C1-C2-C3-C4 -1°; C2-C3-C4-C5 -179°; C3-C4-C5-N6 -91°; C5-N6-C7-C8 -105°; N6-C7-C8-F9 -173° | 2.04 |
| 5 | C1-C2-C3-C4 -108°; C2-C3-C4-C5 66°; C3-C4-C5-N6 -108°; C5-N6-C7-C8 170°; N6-C7-C8-F9 -69° | 2.38 |